**Bond strengths, computed (gas phase, 298.15 K, some bonds left out, machine-learned potential, ±0.4 kcal/mol)**

FC1CN(F)CCO1

bond: radicals formed, bond dissociation enthalpy (kcal/mol)
C-F: [F] + FN1C[CH]OCC1, 115.3
C-H: FC1CN(F)C[CH]O1 + [H], 98.7
C-H: F[C]1CN(F)CCO1 + [H], 98.3
F-N: FC1C[N]CCO1 + [F], 69.2

C=CCC=[N+](C)[O-]

C-H: C=CC[C]=[N+](C)[O-] + [H], 112.7
C-H: [CH]=CCC=[N+](C)[O-] + [H], 111.4
C-H: C=[C]CC=[N+](C)[O-] + [H], 108.3
C-H: [CH2][N+]([O-])=CCC=C + [H], 95.3
C-C: [CH2]C=C + [CH]=[N+](C)[O-], 92.6
C-C: [CH]=C + [CH2]C=[N+](C)[O-], 75.8
C-H: C=C[CH]C=[N+](C)[O-] + [H], 69.9

OCCC=CP

O-H: [O]CCC=CP + [H], 106.4
C-H: OCC[C]=CP + [H], 106.1
C-H: OCCC=[C]P + [H], 103.1
C-C: [CH2]CO + [CH]=CP, 100.3
C-O: [OH] + [CH2]CC=CP, 95.4
C-H: O[CH]CC=CP + [H], 94.9
C-H: OC[CH]C=CP + [H], 86.0
C-P: [CH]=CCCO + [PH2], 81.8
P-H: OCCC=C[PH] + [H], 76.4
C-C: [CH2]O + [CH2]C=CP, 71.5

C1NCC2OCSC2O1

N-H: C1[N]CC2OCSC2O1 + [H], 99.6
C-H: [CH]1NCC2OCSC2O1 + [H], 97.2
C-H: [CH]1NCOC2SCOC12 + [H], 96.2
C-H: C1NC[C]2OCSC2O1 + [H], 96.1
C-H: C1NCC2OCS[C]2O1 + [H], 94.4
C-H: [CH]1OC2CNCOC2S1 + [H], 91.2